Isomers (calculated, isolated molecules, 298.15 K)

**C3H8O2Si (±0.013 eV)**

isomer: ΔH relative to the lowest isomer listed (eV)
O=C(O)CC[SiH3]: 0.000
CC[SiH2]C(=O)O: 0.008
OC(O)/C=C/[SiH3]: 1.238

**C7H11BO3S (±0.02 eV)**

C=C[C@@H](S/C=C/C(C)=O)B(O)O: 0.000
C[S@@](=O)[C@H]1C=C[C@@H](B(O)O)C=C1: 0.046
C[S@@](=O)/C=C/C=C/C=C/B(O)O: 0.885

**C8H14ClN3O3 (±0.03 eV)**

CC(=O)N[C@@H]1CN(C)O[C@@]1(Cl)NC(C)=O: 0.000
CC(=O)N[C@@]1(Cl)NCC[C@@H](C)[C@@H]1[N+](=O)[O-]: 0.983

**C12H10F3NOS (±0.03 eV)**

N#CCCC(=O)SCc1ccc(C(F)(F)F)cc1: 0.000
N#CCCC(=S)OCc1ccc(C(F)(F)F)cc1: 0.585
C[S@@](=O)c1ccc(-c2ccc(C(F)(F)F)cc2)[nH]1: 0.749

**C7H9NO (±0.008 eV)**

C/N=C/Cc1ccco1: 0.000
C/N=C\Cc1ccco1: 0.154

**C6H10ClNO (±0.018 eV)**

O=CN1CCC(Cl)CC1: 0.000
C=CCC[C@@H](Cl)C(N)=O: 0.373
N#CC[C@@H](Cl)CCCO: 0.698
CC(=O)CC(=N)CCCl: 0.700
NC[C@@H](C=O)/C=C/CCl: 1.381

**C8H14N2O2 (±0.01 eV)**

O=[N+]([O-])[C@@H]1CCC[C@@H](C2CC2)N1: 0.000
O=[N+]([O-])[C@@H]1CCC[C@H](C2CC2)N1: 0.168

**C17H27N3O4 (±0.015 eV)**

CC(=O)N(CO)[C@@]1(C)CC[C@](CO)(CCCc2ccnc(O)n2)C1: 0.000
CC(=O)N(CO)[C@@]1(C)CC[C@@](CO)(CCCc2ccnc(O)n2)C1: 0.088